**Reaction enthalpies from bond strengths (computed, isolated molecules, 298.15 K, bond dissociation enthalpies in kcal/mol, ±0.6 kcal/mol)**

CC(=O)OC1CCCC(C(F)(F)F)C1 + S → FC(F)(F)C1CCCC(S)C1 + CC(=O)O: ΔH -2.4 kcal/mol
  broken: C-O in CC(=O)OC1CCCC(C(F)(F)F)C1 90.5, S-H in S 90.9
  formed: C-S in FC(F)(F)C1CCCC(S)C1 74.5, O-H in CC(=O)O 109.3